# Isomers, computed (isolated molecules, 298.15 K)

## C10H13NO2 (±1 kJ/mol)

isomer: ΔH relative to the lowest isomer listed (kJ/mol)
- C#C[C@@H](C=C)OC/C=C/NC(C)=O: 11.5
- C#C[C@@H](C=C)OC/C=C\NC(C)=O: 0.0

## C13H16 (±1 kJ/mol)

- CC/C(=C\c1ccccc1)C1CC1: 2.8
- CC/C(=C/c1ccccc1)C1CC1: 0.0

## C13H21ClN4S (±1.2 kJ/mol)

- CN(C)[C@@]1(Cl)N[C@@H]2CC[C@H]2C[C@H]1CCc1cnsn1: 43.1
- CN(C)[C@@]1(Cl)N[C@@H]2CC[C@H]2C[C@@H]1CCc1cnsn1: 35.9
- CN(C)[C@@]1(Cl)N[C@@H]2CC[C@@H]2C[C@@H]1CCc1cnsn1: 4.3
- CN(C)[C@@]1(Cl)N[C@@H]2CC[C@@H]2C[C@H]1CCc1cnsn1: 0.0

## C9H16N4O2S (±1.1 kJ/mol)

- C[C@@H]1CCC[C@@H](N)[C@H]([C@@H](O)c2nnno2)S1: 7.7
- C[C@@H]1CCC[C@H](N)[C@@H]([C@H](O)c2nnno2)S1: 3.6
- C[C@@H]1CCC[C@H](N)[C@@H]([C@@H](O)c2nnno2)S1: 0.2
- C[C@@H]1CCC[C@@H](N)[C@@H]([C@H](O)c2nnno2)S1: 0.0

## C12H18N2O4S (±1.2 kJ/mol)

- CC(=O)N[C@@H]1SCC[C@@H]2[C@@H]1NC[C@@H]2C(=O)O[C@@H]1CO1: 8.5
- CC(=O)N[C@@H]1SCC[C@@H]2[C@@H]1NC[C@H]2C(=O)O[C@H]1CO1: 4.2
- CC(=O)N[C@@H]1SCC[C@@H]2[C@@H]1NC[C@H]2C(=O)O[C@@H]1CO1: 3.2
- CC(=O)N[C@@H]1SCC[C@H]2[C@@H]1NC[C@H]2C(=O)O[C@H]1CO1: 0.0

## C12H20O2S2 (±1.1 kJ/mol)

- CS(=O)(=O)[C@@H]1C[C@@H]2C[C@@H](S)[C@H]2[C@H]2CCC[C@H]21: 23.7
- CS(=O)(=O)[C@@H]1C[C@@H]2C[C@@H](S)[C@H]2[C@@H]2CCC[C@H]21: 13.5
- CS(=O)(=O)[C@@H]1C[C@@H]2C[C@H](S)[C@H]2[C@@H]2CCC[C@H]21: 8.5
- CS(=O)(=O)[C@@H]1C[C@@H]2C[C@H](S)[C@@H]2[C@@H]2CCC[C@H]21: 0.0

## C6H9NO4S (±2 kJ/mol)

- COCc1cc(S(C)(=O)=O)no1: 283.9
- C#C[C@@H](N)C(=O)OCS(C)(=O)=O: 243.9
- CS(=O)(=O)[C@@H]1CC(=O)N(C=O)C1: 0.0

## C10H8ClNO3 (±3 kJ/mol)

- O=C[C@@H](/C=C\Cl)c1ccc([N+](=O)[O-])cc1: 373.6
- O=C(/C=C/c1ccc(Cl)cc1)C[N+](=O)[O-]: 342.4
- O=C(O)/C=N/C(=O)Cc1ccc(Cl)cc1: 31.7
- O=C(O)CC(=O)/N=C/c1ccc(Cl)cc1: 0.0